**Reaction enthalpies from bond strengths (calculated, isolated molecules, 298.15 K, bond dissociation enthalpies in kcal/mol, ±0.5 kcal/mol)**

NCC1CCC(C(=O)O)C1 + chloromethane, CCl → CCC1CCC(C(=O)O)C1 + NCl: ΔH 18.8 kcal/mol
  broken: C-N in NCC1CCC(C(=O)O)C1 85.9, C-Cl in chloromethane, CCl 83.6
  formed: C-C in CCC1CCC(C(=O)O)C1 89.4, N-Cl in NCl 61.3